**Reaction enthalpies from bond strengths, calculated (gas phase, 298.15 K, bond dissociation enthalpies in kcal/mol, machine-learned potential, ±0.5 kcal/mol)**

CC(=O)Cc1nnno1 + chlorine, ClCl → O=C(CCl)Cc1nnno1 + hydrogen chloride, Cl
Broken: C-H in CC(=O)Cc1nnno1 95.8, Cl-Cl in chlorine, ClCl 57.8
Formed: C-Cl in O=C(CCl)Cc1nnno1 75.9, H-Cl in hydrogen chloride, Cl 103.0
ΔH = 153.6 - 178.9 = -25.3 kcal/mol